## Conformers, computed (gas phase, atoms numbered as in the SMILES, hydrogens last, machine-learned potential, ±0.4 kJ/mol)

### CP(C)CO/C=C\S(C)(=O)=O

conformer,shape,energy above the lowest (kJ/mol)
1,C1-P2-C4-O5 -50°; P2-C4-O5-C6 -101°; C4-O5-C6-C7 160°; C6-C7-S8-C9 65°,0.00
2,C1-P2-C4-O5 -167°; P2-C4-O5-C6 -69°; C4-O5-C6-C7 158°; C6-C7-S8-C9 65°,6.46

### COC[C@@H](CC=O)c1ccccc1

conformer,shape,energy above the lowest (kJ/mol)
1,C1-O2-C3-C4 179°; O2-C3-C4-C5 60°; C3-C4-C5-C6 -165°; C4-C5-C6-O7 10°; C3-C4-C8-C9 119°,0.00
2,C1-O2-C3-C4 -178°; O2-C3-C4-C5 -52°; C3-C4-C5-C6 -68°; C4-C5-C6-O7 -5°; C3-C4-C8-C9 109°,0.00
3,C1-O2-C3-C4 180°; O2-C3-C4-C5 -46°; C3-C4-C5-C6 -63°; C4-C5-C6-O7 -9°; C3-C4-C8-C9 129°,0.23
4,C1-O2-C3-C4 -169°; O2-C3-C4-C5 64°; C3-C4-C5-C6 -63°; C4-C5-C6-O7 137°; C3-C4-C8-C9 115°,1.42
5,C1-O2-C3-C4 -179°; O2-C3-C4-C5 -53°; C3-C4-C5-C6 -160°; C4-C5-C6-O7 12°; C3-C4-C8-C9 -61°,2.28

### CSC/C=C/C(C)C

conformer,shape,energy above the lowest (kJ/mol)
1,C1-S2-C3-C4 -66°; S2-C3-C4-C5 114°; C4-C5-C6-C7 121°,0.00
2,C1-S2-C3-C4 -66°; S2-C3-C4-C5 112°; C4-C5-C6-C7 -2°,1.02
3,C1-S2-C3-C4 172°; S2-C3-C4-C5 114°; C4-C5-C6-C7 120°,6.54
4,C1-S2-C3-C4 171°; S2-C3-C4-C5 113°; C4-C5-C6-C7 124°,7.63
5,C1-S2-C3-C4 72°; S2-C3-C4-C5 113°; C4-C5-C6-C7 116°,7.72